Calculated forces (nN, ±0.014) and positions (pm), a distorted molecule. Atoms in the order of the SMILES, hydrogens last

COCc1ccc(NC(C)=O)o1:

Energy above the relaxed shape: 55 zJ

atom Fx Fy Fz x y z
C1 0.811 0.999 0.889 -23.0 -368.6 -68.8
O2 -0.083 -0.169 0.357 -82.1 -325.4 51.4
C3 3.918 2.668 3.994 -181.6 -227.1 30.7
C4 -1.592 -2.066 -0.807 -121.8 -96.5 -15.3
C5 2.693 2.305 3.085 -133.9 -34.6 -135.5
C6 -0.856 -0.372 -1.183 -53.8 87.5 -121.7
C7 0.220 -0.523 0.608 -4.8 84.1 3.7
N8 2.173 2.075 2.755 74.3 167.2 78.3
C9 -0.358 -2.570 0.401 128.9 288.8 33.9
C10 -1.342 -0.987 0.268 218.3 359.2 133.4
O11 -0.097 0.928 -0.595 110.5 325.4 -79.4
O12 -0.858 0.315 -1.652 -41.6 -27.9 73.1
H13 0.163 -0.104 0.190 29.4 -287.6 -120.4
H14 0.372 -0.267 -0.125 45.0 -447.7 -41.7
H15 -1.303 -0.965 -1.441 -98.3 -405.0 -133.6
H16 -2.747 -1.095 -2.708 -254.9 -259.4 -33.7
H17 -0.176 -0.317 -0.481 -223.6 -209.6 130.7
H18 -1.033 -0.714 -1.396 -187.5 -65.8 -219.6
H19 -0.045 -0.351 0.401 -37.2 166.0 -194.2
H20 -0.899 0.121 -2.186 98.4 139.9 175.6
H21 -0.154 0.473 0.531 192.9 463.8 130.5
H22 -0.120 0.752 -0.417 212.1 313.9 233.4
H23 1.315 -0.140 -0.490 318.5 349.5 98.9